Computed bond dissociation enthalpy by substituent (gas phase, 298.15 K, ±0.02 eV)

| substituent | molecule | product | bond dissociation enthalpy (eV) |
| --- | --- | --- | --- |
| amino | CCc1ncc(N)cn1 | CCc1n[c]c(N)cn1 + [H] | 4.561 |
| vinyl | C=Cc1cnc(CC)nc1 | C=Cc1[c]nc(CC)nc1 + [H] | 4.597 |
| H | CCc1ncccn1 | CCc1n[c]ccn1 + [H] | 4.602 |
| ethynyl | C#Cc1cnc(CC)nc1 | C#Cc1[c]nc(CC)nc1 + [H] | 4.643 |
| acetyl | CCc1ncc(C(C)=O)cn1 | CCc1n[c]c(C(C)=O)cn1 + [H] | 4.687 |